Calculated conformers (isolated molecules, atoms numbered as in the SMILES, hydrogens last, from a machine-learned potential, ±0.4 kJ/mol):

C=C/C=C(\SC)C(=O)[N+](=O)[O-]:

conformer: shape | ΔE (kJ/mol)
1: C1-C2-C3-C4 -176°; C3-C4-S5-C6 -132°; C3-C4-C7-O8 -169°; C4-C7-N9-O10 -96° | 0.00
2: C1-C2-C3-C4 179°; C3-C4-S5-C6 -93°; C3-C4-C7-O8 -1°; C4-C7-N9-O10 -81° | 2.77
3: C1-C2-C3-C4 178°; C3-C4-S5-C6 107°; C3-C4-C7-O8 -14°; C4-C7-N9-O10 94° | 2.82
4: C1-C2-C3-C4 -177°; C3-C4-S5-C6 88°; C3-C4-C7-O8 7°; C4-C7-N9-O10 -106° | 2.83

C=C/C=C(/[SiH3])C(=O)C(=O)OC:

1: C1-C2-C3-C4 -180°; C3-C4-C6-O7 -23°; C4-C6-C8-O9 8°; C6-C8-O10-C11 -180° | 0.00
2: C1-C2-C3-C4 -177°; C3-C4-C6-O7 -165°; C4-C6-C8-O9 -113°; C6-C8-O10-C11 178° | 8.79
3: C1-C2-C3-C4 -177°; C3-C4-C6-O7 -172°; C4-C6-C8-O9 -100°; C6-C8-O10-C11 177° | 8.84

C=C/C=C(\[SiH3])C(=O)C(=O)OC:

1: C1-C2-C3-C4 -179°; C3-C4-C6-O7 179°; C4-C6-C8-O9 -56°; C6-C8-O10-C11 176° | 0.00
2: C1-C2-C3-C4 178°; C3-C4-C6-O7 -20°; C4-C6-C8-O9 -3°; C6-C8-O10-C11 179° | 1.47
3: C1-C2-C3-C4 -179°; C3-C4-C6-O7 -179°; C4-C6-C8-O9 -66°; C6-C8-O10-C11 -3° | 19.71

C=C/C=C(/[SiH3])C(=O)C(C)=O:

1: C1-C2-C3-C4 -180°; C3-C4-C6-O7 -19°; C4-C6-C8-C9 -175° | 0.00
2: C1-C2-C3-C4 180°; C3-C4-C6-O7 -151°; C4-C6-C8-C9 -147° | 12.83
3: C1-C2-C3-C4 44°; C3-C4-C6-O7 -139°; C4-C6-C8-C9 -156° | 18.07